Bond strengths, computed (gas phase, 298.15 K, ±0.02 eV):

CC(=O)NC1CC(Br)CO1

{"bond": "C-Br", "radicals_formed": "CC(=O)NC1C[CH]CO1 + [Br]", "bond_dissociation_enthalpy_ev": 3.014}
{"bond": "C-H", "radicals_formed": "CC(=O)NC1CC(Br)[CH]O1 + [H]", "bond_dissociation_enthalpy_ev": 3.746}
{"bond": "C-C", "radicals_formed": "[CH3] + O=[C]NC1CC(Br)CO1", "bond_dissociation_enthalpy_ev": 3.840}
{"bond": "C-H", "radicals_formed": "CC(=O)N[C]1CC(Br)CO1 + [H]", "bond_dissociation_enthalpy_ev": 4.081}
{"bond": "C-N", "radicals_formed": "CC([NH])=O + BrC1C[CH]OC1", "bond_dissociation_enthalpy_ev": 4.136}
{"bond": "C-N", "radicals_formed": "C[C]=O + [NH]C1CC(Br)CO1", "bond_dissociation_enthalpy_ev": 4.161}
{"bond": "C-H", "radicals_formed": "CC(=O)NC1[CH]C(Br)CO1 + [H]", "bond_dissociation_enthalpy_ev": 4.183}
{"bond": "C-H", "radicals_formed": "[CH2]C(=O)NC1CC(Br)CO1 + [H]", "bond_dissociation_enthalpy_ev": 4.269}
{"bond": "C-H", "radicals_formed": "CC(=O)NC1C[C](Br)CO1 + [H]", "bond_dissociation_enthalpy_ev": 4.280}
{"bond": "N-H", "radicals_formed": "CC(=O)[N]C1CC(Br)CO1 + [H]", "bond_dissociation_enthalpy_ev": 4.644}

CC(=O)CNC(=O)CCl

{"bond": "C-C", "radicals_formed": "C[C]=O + [CH2]NC(=O)CCl", "bond_dissociation_enthalpy_ev": 3.386}
{"bond": "C-Cl", "radicals_formed": "[CH2]C(=O)NCC(C)=O + [Cl]", "bond_dissociation_enthalpy_ev": 3.456}
{"bond": "C-H", "radicals_formed": "CC(=O)[CH]NC(=O)CCl + [H]", "bond_dissociation_enthalpy_ev": 3.585}
{"bond": "C-C", "radicals_formed": "CC(=O)CN[C]=O + [CH2]Cl", "bond_dissociation_enthalpy_ev": 3.726}
{"bond": "C-C", "radicals_formed": "[CH3] + O=[C]CNC(=O)CCl", "bond_dissociation_enthalpy_ev": 3.784}
{"bond": "C-H", "radicals_formed": "CC(=O)CNC(=O)[CH]Cl + [H]", "bond_dissociation_enthalpy_ev": 4.034}
{"bond": "C-N", "radicals_formed": "[CH2]C(C)=O + [NH]C(=O)CCl", "bond_dissociation_enthalpy_ev": 4.092}
{"bond": "C-H", "radicals_formed": "[CH2]C(=O)CNC(=O)CCl + [H]", "bond_dissociation_enthalpy_ev": 4.178}
{"bond": "C-N", "radicals_formed": "CC(=O)C[NH] + O=[C]CCl", "bond_dissociation_enthalpy_ev": 4.313}
{"bond": "N-H", "radicals_formed": "CC(=O)C[N]C(=O)CCl + [H]", "bond_dissociation_enthalpy_ev": 4.870}

COc1cc(Cl)on1

{"bond": "C-O", "radicals_formed": "[CH3] + [O]c1cc(Cl)on1", "bond_dissociation_enthalpy_ev": 3.115}
{"bond": "C-Cl", "radicals_formed": "COc1c[c]on1 + [Cl]", "bond_dissociation_enthalpy_ev": 4.314}
{"bond": "C-H", "radicals_formed": "[CH2]Oc1cc(Cl)on1 + [H]", "bond_dissociation_enthalpy_ev": 4.336}
{"bond": "C-O", "radicals_formed": "C[O] + Clc1c[c]no1", "bond_dissociation_enthalpy_ev": 4.700}
{"bond": "C-H", "radicals_formed": "COc1[c]c(Cl)on1 + [H]", "bond_dissociation_enthalpy_ev": 5.348}

C=Cc1cccc(C=C)n1

{"bond": "C-H", "radicals_formed": "C=[C]c1cccc(C=C)n1 + [H]", "bond_dissociation_enthalpy_ev": 4.611}
{"bond": "C-H", "radicals_formed": "[CH]=Cc1cccc(C=C)n1 + [H]", "bond_dissociation_enthalpy_ev": 4.828}
{"bond": "C-C", "radicals_formed": "[CH]=C + C=Cc1ccc[c]n1", "bond_dissociation_enthalpy_ev": 4.853}
{"bond": "C-H", "radicals_formed": "C=Cc1c[c]cc(C=C)n1 + [H]", "bond_dissociation_enthalpy_ev": 4.859}
{"bond": "C-H", "radicals_formed": "C=Cc1[c]ccc(C=C)n1 + [H]", "bond_dissociation_enthalpy_ev": 4.905}